Enthalpies of isomers of C7H7F3O2, calculated (gas phase, 298.15 K, ±0.01 eV):

isomer: enthalpy above the lowest of these (eV)
O=C/C(=C/OC(F)(F)F)C1CC1: 0.000
O=C/C(=C\OC(F)(F)F)C1CC1: 0.114